One bond to hydrogen stretched or pressed, calculated positions (Å) and forces (eV/Å, ±0.009). Atoms in the order of the SMILES, hydrogens last

molecule,bond,relaxed length (Å),length (Å),"force on H, away from its neighbour (eV/Å)",energy above the relaxed shape (eV)
CSc1cc(-c2ccc(C#N)cc2)on1,C8–H21,1.080,0.950,6.746,0.385

CSc1cc(-c2ccc(C#N)cc2)on1

Positions:
C1 0.352 0.482 -5.236
S2 0.055 -0.985 -4.237
C3 0.088 -0.273 -2.652
C4 -0.088 -0.977 -1.428
C5 0.017 -0.006 -0.484
C6 -0.058 -0.023 0.973
C7 0.125 1.153 1.704
C8 0.054 1.132 3.088
C9 -0.201 -0.069 3.753
C10 -0.273 -0.094 5.184
N11 -0.331 -0.114 6.341
C12 -0.385 -1.249 3.026
C13 -0.313 -1.222 1.645
O14 0.238 1.184 -1.070
N15 0.284 1.010 -2.457
H16 1.323 0.909 -5.002
H17 -0.426 1.218 -5.064
H18 0.329 0.145 -6.269
H19 -0.262 -2.029 -1.295
H20 0.320 2.079 1.185
H21 0.178 1.929 3.589
H22 -0.582 -2.173 3.549
H23 -0.458 -2.134 1.086

Forces:
C1 0.022 -0.003 0.008
S2 -0.003 -0.001 0.020
C3 0.014 0.021 -0.031
C4 -0.011 -0.012 0.009
C5 -0.001 -0.020 0.014
C6 0.003 0.000 -0.011
C7 -0.029 -0.104 -0.032
C8 -0.863 -5.535 -3.418
C9 0.000 -0.069 -0.130
C10 -0.001 0.014 -0.001
N11 -0.001 -0.004 0.010
C12 0.004 0.032 0.050
C13 0.001 0.032 -0.013
O14 0.012 0.014 0.008
N15 -0.013 -0.023 -0.018
H16 -0.010 -0.002 -0.002
H17 -0.016 0.012 -0.001
H18 0.002 0.001 -0.007
H19 0.002 0.008 -0.002
H20 0.007 0.009 0.006
H21 0.882 5.670 3.548
H22 -0.004 -0.023 0.001
H23 0.000 -0.014 -0.008